Conformers, calculated (gas phase, atoms numbered as in the SMILES, hydrogens last, ±0.1 kcal/mol)

**C/C([SiH3])=C\C(=O)O**

| conformer | shape | energy above the lowest (kcal/mol) |
| --- | --- | --- |
| 1 | C2-C4-C5-O6 -10°; C4-C5-O7-H15 180° | 0.00 |
| 2 | C2-C4-C5-O6 170°; C4-C5-O7-H15 -180° | 1.43 |
| 3 | C2-C4-C5-O6 13°; C4-C5-O7-H15 2° | 5.09 |
| 4 | C2-C4-C5-O6 -131°; C4-C5-O7-H15 4° | 6.23 |

**c1nc2c(c3c1CCCC3)CSCC2**

| conformer | shape | energy above the lowest (kcal/mol) |
| --- | --- | --- |
| 1 | differs in other angles | 0.00 |
| 2 | differs in other angles | 3.51 |